Isomers, calculated (isolated molecules, 298.15 K)

**C5H10FNO (±0.8 kJ/mol)**

| isomer | enthalpy above the lowest of these (kJ/mol) |
| --- | --- |
| CN(C)/C=C\[C@@H](O)F | 13 |
| CN(C)/C=C/[C@@H](O)F | 0 |

**C6H8BrNO3 (±2 kJ/mol)**

| isomer | enthalpy above the lowest of these (kJ/mol) |
| --- | --- |
| COC(=O)[C@@H]1CC(=O)N(Br)C1 | 173 |
| O=C(O)[C@@H]1CCN(Br)C(=O)C1 | 127 |
| COC(=O)N1C[C@@H](Br)CC1=O | 72 |
| O=C(O)N1CC[C@@H](Br)CC1=O | 0 |

**C6H8N2O (±0.8 kJ/mol)**

| isomer | enthalpy above the lowest of these (kJ/mol) |
| --- | --- |
| N#C[C@@H](C=O)/C=C\CN | 6 |
| N#C[C@@H](C=O)/C=C/CN | 0 |

**C10H13NO (±2 kJ/mol)**

| isomer | enthalpy above the lowest of these (kJ/mol) |
| --- | --- |
| c1ccc(C[C@@H]2CCOC2)nc1 | 73 |
| CC(=O)N(C)Cc1ccccc1 | 0 |

**C4H7FN2O2 (±1.7 kJ/mol)**

| isomer | enthalpy above the lowest of these (kJ/mol) |
| --- | --- |
| O=[N+]([O-])NC/C=C/CF | 265 |
| NC/C=N/OC(=O)CF | 71 |
| NCC(=O)O/N=C\CF | 60 |
| N/C=N\OC(=O)CCF | 0 |

**C6H9N3OS (±0.9 kJ/mol)**

| isomer | enthalpy above the lowest of these (kJ/mol) |
| --- | --- |
| CN(C)c1cnc(/C=N/O)s1 | 1 |
| CN(C)c1cnc(/C=N\O)s1 | 0 |

**C14H14F3NO3 (±1.3 kJ/mol)**

| isomer | enthalpy above the lowest of these (kJ/mol) |
| --- | --- |
| NC(=O)c1ccccc1OC(=O)[C@@H]1CC[C@H](C(F)(F)F)C1 | 2 |
| NC(=O)c1ccccc1OC(=O)[C@@H]1CC[C@@H](C(F)(F)F)C1 | 0 |

**C5H9NO5S (±0.9 kJ/mol)**

| isomer | enthalpy above the lowest of these (kJ/mol) |
| --- | --- |
| CC(=O)O/C(CS(C)(=O)=O)=N/O | 6 |
| CC(=O)O/C(CS(C)(=O)=O)=N\O | 0 |